# Vibrations, calculated (gas phase, harmonic)

## CC(=O)CCc1cccc(-c2ccco2)c1, C14H14O2

Frequencies (harmonic, cm-1): 22, 29, 38, 63, 103, 129, 131, 154, 208, 271, 287, 321, 362, 407, 454, 467, 472, 526, 580, 605, 619, 683, 694, 710, 744, 764, 798, 810, 824, 875, 880, 900, 923, 926, 936, 948, 978, 994, 1015, 1032, 1039, 1070, 1083, 1112, 1117, 1179, 1186, 1191, 1208, 1228, 1241, 1257, 1319, 1324, 1349, 1370, 1382, 1404, 1414, 1458, 1473, 1484, 1485, 1490, 1506, 1546, 1614, 1645, 1659, 1774, 3022, 3042, 3058, 3073, 3112, 3112, 3163, 3168, 3191, 3196, 3212, 3258, 3269, 3293
Zero-point energy: 6.661 eV
Entropy at 298.15 K (vibrations below 60 cm^-1 counted as 60): 507.8 J/(mol K)
Rotational constants (GHz): 0.839, 0.324, 0.257

## CC(=O)CCc1cccc(C=O)c1, C11H12O2

Frequencies (harmonic, cm-1): 21, 40, 78, 117, 125, 132, 159, 229, 241, 294, 361, 410, 445, 448, 467, 517, 574, 616, 658, 707, 737, 763, 801, 858, 925, 934, 942, 954, 999, 1004, 1016, 1022, 1034, 1074, 1115, 1168, 1182, 1186, 1214, 1246, 1268, 1322, 1349, 1374, 1385, 1406, 1419, 1457, 1474, 1483, 1486, 1490, 1520, 1636, 1653, 1753, 1774, 2929, 3025, 3043, 3060, 3072, 3113, 3115, 3164, 3174, 3177, 3194, 3208
Zero-point energy: 5.538 eV
Entropy at 298.15 K (vibrations below 60 cm^-1 counted as 60): 467.0 J/(mol K)
Rotational constants (GHz): 1.375, 0.446, 0.394